# Geometry (computed, isolated molecules, Å, at the energy minimum)

41
C13H17BF3N3O4
C 1.7758 -3.3244 -4.7679
H 0.3615 -1.6608 0.2384
H -0.0835 -0.8716 -4.8500
O 1.2917 0.7251 1.2032
C 1.0483 -1.9310 -1.7512
H -0.9268 -2.1376 -0.8551
C -0.4115 -0.0286 -0.8939
H -2.4831 0.0422 -1.4333
C -0.0275 -0.7421 -3.7698
H -0.0689 -2.8327 -3.3448
C -1.5196 0.2608 -1.9027
O 1.8294 -2.2663 -3.9638
H -2.1584 2.8130 5.6057
C -1.6265 2.4206 4.7503
O -0.1002 3.3479 7.0512
H 1.4324 -2.9139 -1.4771
C 0.0812 0.8604 1.3233
F 0.7996 -3.2345 -5.6863
C 0.3472 1.8506 3.6046
H -1.5122 1.3320 -2.1117
H 1.4125 1.7415 3.4464
H 0.6156 0.1214 -3.5855
H 0.4714 3.6497 7.7605
N -0.8178 0.5321 0.3827
N -2.4039 2.0078 3.7532
F 2.9287 -3.4352 -5.4042
H 0.4960 0.5072 -1.1806
C -0.5051 1.4337 2.5840
C -0.2228 2.3749 4.7486
H 1.8837 -1.2312 -1.6742
H -2.0384 -0.0038 -3.9540
B 0.6009 2.8973 5.9816
N -1.8289 1.5118 2.6586
C -1.4358 -0.5258 -3.2113
O 1.9599 2.9202 6.0259
H -1.7894 0.6744 0.6132
C 0.6180 -1.9954 -3.2027
H -1.9076 -1.5029 -3.0822
F 1.5546 -4.4701 -4.1044
H 2.3959 2.5923 5.2394
C -0.0362 -1.5090 -0.7640
SMILES: O=C(N[C@@H]1CCC[C@@H](OC(F)(F)F)CC1)c1cc(B(O)O)cnn1

41
C13H17BF3N3O4
H 1.4803 0.1903 -1.8543
H 4.2378 -1.4855 7.1284
H -0.5849 2.7554 -3.6602
C 1.6306 -0.3102 0.6838
C 1.9772 0.5531 4.7148
N 0.7888 0.5225 0.0479
H -0.2575 -1.0710 -2.7126
H -0.0831 -1.5904 -1.0615
C -1.8988 -0.4813 -1.4532
O 3.6795 -0.9681 6.5473
H 0.8885 2.4523 -1.8961
O 2.2369 -1.2272 0.1490
H 2.0033 0.8547 5.7528
O -4.0033 0.0829 -2.4858
C -4.6921 -0.7975 -3.2063
H 0.3631 1.2425 0.6115
C -0.4125 -0.7554 -1.6777
F -4.3054 -2.0653 -2.9933
C 0.5251 0.4171 -1.3772
H -2.6187 2.1641 -2.3258
H -2.3455 -0.5928 -3.5359
C -2.5624 0.0757 -2.7005
C 2.6225 -0.8395 2.9253
H -0.6491 2.1975 -1.1070
C 2.7307 -0.5431 4.2716
B 3.6356 -1.3701 5.2473
C 0.0304 1.7807 -1.8571
N 1.1909 1.2974 3.9409
F -5.9716 -0.6999 -2.8904
O 4.3103 -2.4272 4.7209
C -0.6966 1.7730 -3.2016
H -2.0567 0.1985 -0.6124
C -2.1941 1.4964 -3.0796
H -2.4084 -1.4114 -1.2050
H 4.8630 -2.9192 5.3285
H 3.1509 -1.6583 2.4592
C 1.7876 -0.0325 2.1548
N 1.1003 0.9941 2.6481
H -2.6924 1.7256 -4.0223
F -4.5736 -0.5919 -4.5278
H -0.2269 1.0641 -3.8884
SMILES: O=C(N[C@@H]1CCC[C@H](OC(F)(F)F)CC1)c1cc(B(O)O)cnn1